## Conformers (calculated, isolated molecules, atoms numbered as in the SMILES, hydrogens last, from a machine-learned potential, ±0.1 kcal/mol)

### C=CC/C(CC#N)=N\C

conformer,shape,relative energy (kcal/mol)
1,C1-C2-C3-C4 12°; C2-C3-C4-C5 88°; C3-C4-C5-C6 60°,0.00
2,C1-C2-C3-C4 111°; C2-C3-C4-C5 -76°; C3-C4-C5-C6 -57°,0.29
3,C1-C2-C3-C4 -118°; C2-C3-C4-C5 -102°; C3-C4-C5-C6 52°,0.60
4,C1-C2-C3-C4 6°; C2-C3-C4-C5 102°; C3-C4-C5-C6 -48°,0.77
5,C1-C2-C3-C4 -120°; C2-C3-C4-C5 -88°; C3-C4-C5-C6 -60°,1.05

### CC(=O)CCOC=O

conformer,shape,relative energy (kcal/mol)
1,C1-C2-C4-C5 -175°; C2-C4-C5-O6 -175°; C4-C5-O6-C7 -78°; C5-O6-C7-O8 1°,0.00
2,C1-C2-C4-C5 -162°; C2-C4-C5-O6 71°; C4-C5-O6-C7 -177°; C5-O6-C7-O8 -2°,0.33
3,C1-C2-C4-C5 161°; C2-C4-C5-O6 -69°; C4-C5-O6-C7 -81°; C5-O6-C7-O8 1°,0.34
4,C1-C2-C4-C5 179°; C2-C4-C5-O6 -179°; C4-C5-O6-C7 -179°; C5-O6-C7-O8 0°,0.60
5,C1-C2-C4-C5 -77°; C2-C4-C5-O6 -66°; C4-C5-O6-C7 94°; C5-O6-C7-O8 2°,1.05

### CCO[C@H]1[C@@H](NC(C)=O)CO[C@]2(Cl)S[C@]12N(C)C

conformer,shape,relative energy (kcal/mol)
1,C1-C2-O3-C4 -180°; C2-O3-C4-C5 140°; C4-C5-N6-C7 -155°; C5-N6-C7-C8 -179°; S14-C15-N16-C17 138°,0.00
2,C1-C2-O3-C4 170°; C2-O3-C4-C5 69°; C4-C5-N6-C7 -170°; C5-N6-C7-C8 178°; S14-C15-N16-C17 71°; hydrogen bond N6-H···N16 2.29 Å,0.53
3,C1-C2-O3-C4 176°; C2-O3-C4-C5 148°; C4-C5-N6-C7 -105°; C5-N6-C7-C8 -179°; S14-C15-N16-C17 147°,1.48
4,C1-C2-O3-C4 -175°; C2-O3-C4-C5 84°; C4-C5-N6-C7 -94°; C5-N6-C7-C8 177°; S14-C15-N16-C17 149°,1.75
5,C1-C2-O3-C4 180°; C2-O3-C4-C5 130°; C4-C5-N6-C7 -162°; C5-N6-C7-C8 -176°; S14-C15-N16-C17 131°,2.79

### COC(=O)c1ncc(N(C)C)cn1

conformer,shape,relative energy (kcal/mol)
1,C1-O2-C3-O4 0°; O2-C3-C5-N6 1°; C7-C8-N9-C10 -164°,0.00
2,C1-O2-C3-O4 172°; O2-C3-C5-N6 125°; C7-C8-N9-C10 18°,6.65